## Enthalpies of homolysis, calculated (gas phase, 298.15 K, some bonds left out, from a machine-learned potential, ±0.5 kcal/mol)

### CP(C)CCC(N)Br

| bond | radicals formed | enthalpy of homolysis (kcal/mol) |
| --- | --- | --- |
| C-P | [CH3] + C[P]CCC(N)Br | 74.4 |
| C-P | C[P]C + [CH2]CC(N)Br | 72.7 |
| C-C | [CH2]CP(C)C + N[CH]Br | 87.4 |
| C-N | CP(C)CC[CH]Br + [NH2] | 90.6 |
| C-Br | CP(C)CC[CH]N + [Br] | 69.4 |
| C-H | [CH2]P(C)CCC(N)Br + [H] | 97.5 |
| C-H | CP(C)[CH]CC(N)Br + [H] | 94.2 |
| C-H | CP(C)CC[C](N)Br + [H] | 95.1 |
| N-H | CP(C)CCC([NH])Br + [H] | 103.5 |

### O=CCN=CCCl

| bond | radicals formed | enthalpy of homolysis (kcal/mol) |
| --- | --- | --- |
| C-C | [CH]=O + [CH2]N=CCCl | 69.8 |
| C-N | [CH2]C=O + [N]=CCCl | 68.0 |
| C-C | [CH]=NCC=O + [CH2]Cl | 87.9 |
| C-Cl | [CH2]C=NCC=O + [Cl] | 71.5 |
| C-H | O=[C]CN=CCCl + [H] | 89.9 |
| C-H | O=C[CH]N=CCCl + [H] | 80.8 |
| C-H | O=CCN=[C]CCl + [H] | 99.7 |
| C-H | O=CCN=C[CH]Cl + [H] | 86.7 |

### C=C=CCCCO

| bond | radicals formed | enthalpy of homolysis (kcal/mol) |
| --- | --- | --- |
| C-C | [CH]=C=C + [CH2]CCO | 80.0 |
| C-C | [CH2]C=C=C + [CH2]CO | 77.2 |
| C-C | [CH2]CC=C=C + [CH2]O | 87.2 |
| C-O | [CH2]CCC=C=C + [OH] | 94.4 |
| C-H | [CH]=C=CCCCO + [H] | 89.4 |
| C-H | C=C=[C]CCCO + [H] | 88.0 |
| C-H | C=C=C[CH]CCO + [H] | 86.5 |
| C-H | C=C=CC[CH]CO + [H] | 100.0 |
| C-H | C=C=CCC[CH]O + [H] | 95.6 |
| O-H | C=C=CCCC[O] + [H] | 105.1 |

### CC(=O)OC1CCC1=O

| bond | radicals formed | enthalpy of homolysis (kcal/mol) |
| --- | --- | --- |
| C-C | [CH3] + O=[C]OC1CCC1=O | 95.9 |
| C-O | CC([O])=O + O=C1[CH]CC1 | 81.3 |
| C-H | [CH2]C(=O)OC1CCC1=O + [H] | 99.2 |
| C-H | CC(=O)O[C]1CCC1=O + [H] | 89.0 |
| C-H | CC(=O)OC1[CH]CC1=O + [H] | 101.3 |
| C-H | CC(=O)OC1C[CH]C1=O + [H] | 94.5 |

### CC(C)C(C=O)CCl

| bond | radicals formed | enthalpy of homolysis (kcal/mol) |
| --- | --- | --- |
| C-C | [CH3] + C[CH]C(C=O)CCl | 86.9 |
| C-C | C[CH]C + O=C[CH]CCl | 78.1 |
| C-C | CC(C)[CH]CCl + [CH]=O | 79.4 |
| C-C | CC(C)[CH]C=O + [CH2]Cl | 76.8 |
| C-Cl | [CH2]C(C=O)C(C)C + [Cl] | 82.9 |
| C-H | [CH2]C(C)C(C=O)CCl + [H] | 100.8 |
| C-H | C[C](C)C(C=O)CCl + [H] | 94.8 |
| C-H | CC(C)[C](C=O)CCl + [H] | 87.3 |
| C-H | CC(C)C([C]=O)CCl + [H] | 88.4 |
| C-H | CC(C)C([CH]Cl)C=O + [H] | 96.2 |

### COCP

| bond | radicals formed | enthalpy of homolysis (kcal/mol) |
| --- | --- | --- |
| C-O | [CH3] + [O]CP | 76.6 |
| C-O | C[O] + [CH2]P | 79.3 |
| C-P | [CH2]OC + [PH2] | 65.5 |
| C-H | [CH2]OCP + [H] | 96.5 |
| C-H | CO[CH]P + [H] | 91.1 |
| P-H | COC[PH] + [H] | 82.1 |

### COC1C(N)CCC1S

| bond | radicals formed | enthalpy of homolysis (kcal/mol) |
| --- | --- | --- |
| C-O | [CH3] + NC1CCC(S)C1[O] | 80.5 |
| C-O | C[O] + NC1[CH]C(S)CC1 | 85.2 |
| C-N | COC1[CH]CCC1S + [NH2] | 84.6 |
| C-S | COC1[CH]CCC1N + [SH] | 72.4 |
| C-H | [CH2]OC1C(N)CCC1S + [H] | 96.2 |
| C-H | CO[C]1C(N)CCC1S + [H] | 93.4 |
| C-H | COC1[C](N)CCC1S + [H] | 89.4 |
| N-H | COC1C([NH])CCC1S + [H] | 99.9 |
| C-H | COC1C(N)[CH]CC1S + [H] | 98.1 |
| C-H | COC1C(S)[CH]CC1N + [H] | 95.7 |
| C-H | COC1[C](S)CCC1N + [H] | 90.3 |
| S-H | COC1C(N)CCC1[S] + [H] | 87.1 |

### C=CC1CCC1COC

| bond | radicals formed | enthalpy of homolysis (kcal/mol) |
| --- | --- | --- |
| C-C | [CH]=C + COCC1[CH]CC1 | 102.9 |
| C-C | C=CC1[CH]CC1 + [CH2]OC | 88.7 |
| C-O | [CH2]C1CCC1C=C + C[O] | 85.0 |
| C-O | C=CC1CCC1C[O] + [CH3] | 83.3 |
| C-H | [CH]=CC1CCC1COC + [H] | 111.2 |
| C-H | C=[C]C1CCC1COC + [H] | 107.7 |
| C-H | C=C[C]1CCC1COC + [H] | 85.3 |
| C-H | C=CC1[CH]CC1COC + [H] | 100.8 |
| C-H | C=CC1C[CH]C1COC + [H] | 101.3 |
| C-H | C=CC1CC[C]1COC + [H] | 100.3 |
| C-H | C=CC1CCC1[CH]OC + [H] | 93.8 |
| C-H | [CH2]OCC1CCC1C=C + [H] | 96.1 |